Computed conformers of CN(C)N1CCN(CO)CC1 (isolated molecules, atoms numbered as in the SMILES, hydrogens last, from a machine-learned potential, ±0.4 kJ/mol)

conformer,shape,ΔE (kJ/mol)
1,C1-N2-N4-C5 151°; C6-N7-C8-O9 168°; N7-C8-O9-H24 -53°; N2 on N4 equatorial; C8 on N7 equatorial,0.0
2,C1-N2-N4-C5 152°; C6-N7-C8-O9 69°; N7-C8-O9-H24 -148°; N2 on N4 equatorial; C8 on N7 equatorial,12.7
3,C1-N2-N4-C5 61°; C6-N7-C8-O9 69°; N7-C8-O9-H24 52°; N2 on N4 equatorial; C8 on N7 equatorial,15.7
4,C1-N2-N4-C5 75°; C6-N7-C8-O9 168°; N7-C8-O9-H24 152°; N2 on N4 equatorial; C8 on N7 equatorial,28.4